**Enthalpies of homolysis of COC(=O)N(S)C(=O)O, computed (gas phase, 298.15 K, some bonds left out, from a machine-learned potential, ±2 kJ/mol)**

| bond | radicals formed | enthalpy of homolysis (kJ/mol) |
| --- | --- | --- |
| O-H | COC(=O)N(S)C([O])=O + hydrogen atom, [H] | 478.4 |
| C-O | COC(=O)N(S)[C]=O + hydroxyl radical, [OH] | 460.8 |
| C-O | methoxy radical, C[O] + O=[C]N(S)C(=O)O | 423.2 |
| C-H | [CH2]OC(=O)N(S)C(=O)O + hydrogen atom, [H] | 422.4 |
| S-H | COC(=O)N([S])C(=O)O + hydrogen atom, [H] | 336.9 |
| C-N | CO[C]=O + O=C(O)[N]S | 331.4 |
| C-N | COC(=O)[N]S + O=[C]O | 326.4 |
| N-S | COC(=O)[N]C(=O)O + sulfanyl radical, [SH] | 308.9 |